# Computed tautomers (isolated molecules, 298.15 K, from a machine-learned potential, ±0.014 eV)

tautomer A: tautomer B; ΔH (A to B) (eV); ΔG (A to B) (eV)
O=CC1=CN1: O=CC1C=N1; -1.455; -1.430
OC=C1C=N1: O=CC1C=N1; -0.943; -0.934
CC(N)=CC=O: C=C(N)C=CO; 0.721; 0.754
CC(=N)CC=O: C=C(N)C=CO; 0.264; 0.321
C=C(N)CC=O: C=C(N)C=CO; 0.139; 0.173
COOCC=C(C)O: COOCCC(C)=O; -0.398; -0.415
C=C(O)CCOOC: COOCCC(C)=O; -0.515; -0.524
CC(O)=C(O)OCCl: CC(O)C(=O)OCCl; -1.021; -1.014
CC(=O)C(O)OCCl: CC(O)C(=O)OCCl; -0.407; -0.397
C=C(O)C(O)OCCl: CC(O)C(=O)OCCl; -0.985; -0.997